Proton affinities of C=CCC(N)C(=O)NCS(C)(=O)=O, computed (isolated molecules, 298.15 K, ±2 kJ/mol)

{"ion_formed": "C=CCC([NH3+])C(=O)NCS(C)(=O)=O", "atom": "N", "proton_affinity_kj_per_mol": 932.3}
{"ion_formed": "C=CCC(N)C(=[OH+])NCS(C)(=O)=O", "atom": "O", "proton_affinity_kj_per_mol": 914.8}